Computed bonds broken and formed (gas phase, 298.15 K, bond dissociation enthalpies in kcal/mol, ±0.6 kcal/mol)

CC(C)c1cccc(C(=O)NCF)c1 + N → CC(C)c1cccc(C(=O)NCN)c1 + F; broken C-F in CC(C)c1cccc(C(=O)NCF)c1 108.5, N-H in N 107.2; formed C-N in CC(C)c1cccc(C(=O)NCN)c1 82.6, F-H in F 136.3; ΔH 215.7 - 218.9 = -3.2 kcal/mol

O=CC1CCCCC1Cc1ccccc1 + OO → O=C(O)C1CCCCC1Cc1ccccc1 + O; broken C-H in O=CC1CCCCC1Cc1ccccc1 88.3, O-O in OO 50.1; formed C-O in O=C(O)C1CCCCC1Cc1ccccc1 109.2, H-O in O 118.6; ΔH 138.4 - 227.8 = -89.4 kcal/mol

N#CC1CN(S)CCO1 + Br → SN1CCOC(Br)C1 + C#N; broken C-C in N#CC1CN(S)CCO1 114.2, Br-H in Br 87.2; formed C-Br in SN1CCOC(Br)C1 67.8, C-H in C#N 126.3; ΔH 201.4 - 194.1 = 7.3 kcal/mol

CN(C)CC(=O)NCCN + CCl → CCN + CN(C)CC(=O)NCCl; broken C-C in CN(C)CC(=O)NCCN 76.6, C-Cl in CCl 83.6; formed C-C in CCN 82.5, C-Cl in CN(C)CC(=O)NCCl 78.5; ΔH 160.2 - 161.0 = -0.8 kcal/mol

CC(=O)OCC(=O)CCc1ccccc1 + Br → Brc1ccccc1 + CCC(=O)COC(C)=O; broken C-C in CC(=O)OCC(=O)CCc1ccccc1 103.4, Br-H in Br 87.2; formed C-Br in Brc1ccccc1 82.1, C-H in CCC(=O)COC(C)=O 101.8; ΔH 190.6 - 183.9 = 6.7 kcal/mol